Electron affinities of radicals (computed, gas phase, 298.15 K, ±0.5 kcal/mol)

| radical | anion | electron affinity (kcal/mol) |
| --- | --- | --- |
| C1COC2NC[N]C2C1 | C1COC2NC[N-]C2C1 | 21.3 |
| C1COC2[N]COC2C1 | C1COC2[N-]COC2C1 | 33.5 |